# Calculated electron affinities of radicals (gas phase, 298.15 K, ±2 kJ/mol)

radical,anion,electron affinity (kJ/mol)
C=NC(=O)[CH]C(=O)OC,C=NC(=O)[CH-]C(=O)OC,283.9
[NH]C(=O)C(O)C(=O)CF,[NH-]C(=O)C(O)C(=O)CF,357.5
NC(=O)[C](O)C(=O)CF,NC(=O)[C-](O)C(=O)CF,224.7
NC(=O)C([O])C(=O)CF,NC(=O)C([O-])C(=O)CF,300.1
NC(=O)C(O)C(=O)[CH]F,NC(=O)C(O)C(=O)[CH-]F,240.9
O=C1[CH]CC(F)CC1,O=C1[CH-]CC(F)CC1,180.0